Distorted molecules, calculated positions (bohr), relaxed positions (bohr), forces (hartree/bohr, ±0.00018) and work on the way back, half of force times distance (hartree). Atoms in the order of the SMILES, hydrogens last

COc1ccc(/C(=C\C#N)C2CC2)cc1:

Positions:
C1 -1.733 6.568 6.204
O2 -1.838 3.753 6.205
C3 -1.271 2.901 3.909
C4 -0.687 3.797 1.855
C5 -0.160 2.522 -0.631
C6 0.430 0.043 -0.344
C7 0.904 -1.600 -2.604
C8 0.129 -0.835 -5.020
C9 -1.756 1.054 -5.863
N10 -3.050 2.493 -6.198
C11 2.385 -3.827 -1.973
C12 3.043 -5.801 -4.298
C13 1.145 -6.246 -2.164
C14 -0.198 -1.243 1.732
C15 -0.832 0.103 4.062
H16 -3.268 7.088 4.715
H17 -2.652 7.191 7.993
H18 -0.182 7.470 5.375
H19 -0.880 5.804 1.563
H20 0.355 3.237 -2.275
H21 0.946 -1.951 -6.809
H22 4.015 -3.223 -0.902
H23 1.871 -5.457 -5.951
H24 4.492 -6.621 -4.227
H25 -0.905 -6.508 -2.064
H26 1.927 -7.554 -0.428
H27 -0.008 -3.137 2.031
H28 -1.552 -0.667 5.728

Relaxed positions:
C1 -2.045 6.592 6.039
O2 -1.801 3.929 6.109
C3 -1.152 2.763 3.922
C4 -0.694 4.008 1.651
C5 -0.057 2.615 -0.485
C6 0.139 -0.010 -0.411
C7 0.825 -1.498 -2.667
C8 0.047 -0.932 -5.028
C9 -1.686 1.038 -5.644
N10 -3.086 2.611 -6.252
C11 2.441 -3.747 -2.202
C12 2.853 -5.784 -4.128
C13 1.210 -6.312 -1.881
C14 -0.280 -1.221 1.911
C15 -0.934 0.135 4.041
H16 -3.508 7.169 4.706
H17 -2.583 7.158 7.934
H18 -0.260 7.489 5.532
H19 -0.816 6.038 1.512
H20 0.317 3.617 -2.224
H21 0.713 -2.021 -6.618
H22 4.003 -3.388 -0.931
H23 1.934 -5.629 -5.942
H24 4.704 -6.636 -4.184
H25 -0.804 -6.399 -2.201
H26 1.922 -7.534 -0.412
H27 -0.118 -3.253 2.031
H28 -1.284 -0.796 5.823

Forces:
C1 -0.1052 -0.0234 -0.0155
O2 0.0117 0.0701 0.0056
C3 0.0001 -0.1911 0.1480
C4 0.0288 0.1225 -0.2271
C5 0.0011 -0.0246 0.1393
C6 -0.0240 -0.0162 -0.0817
C7 -0.0178 0.0583 -0.0410
C8 0.0173 -0.0395 -0.0330
C9 0.2852 -0.3004 0.1056
N10 -0.2612 0.2855 -0.0772
C11 0.0283 0.0151 -0.0690
C12 -0.2703 0.1412 0.0285
C13 0.0344 -0.0754 0.0883
C14 -0.0211 0.0466 0.1441
C15 -0.0114 0.0269 -0.0817
H16 0.0191 -0.0041 0.0238
H17 0.0260 -0.0033 -0.0106
H18 0.0382 0.0034 0.0078
H19 0.0014 0.0091 0.0005
H20 0.0130 0.0544 -0.0655
H21 -0.0210 0.0241 0.0467
H22 -0.0019 -0.0186 0.0130
H23 0.0216 0.0004 -0.0045
H24 0.2128 -0.1196 0.0048
H25 0.0078 0.0095 -0.0198
H26 -0.0173 0.0240 -0.0476
H27 0.0058 -0.0507 -0.0046
H28 -0.0014 -0.0241 0.0229

Work:
C1 0.0174
O2 0.0061
C3 0.0142
C4 0.0360
C5 0.0091
C6 0.0067
C7 0.0050
C8 0.0013
C9 0.0239
N10 0.0236
C11 0.0093
C12 0.0293
C13 0.0161
C14 0.0143
C15 0.0019
H16 -0.0026
H17 0.0013
H18 -0.0008
H19 0.0011
H20 0.0084
H21 0.0061
H22 0.0014
H23 0.0006
H24 0.0236
H25 0.0023
H26 -0.0001
H27 0.0026
H28 0.0025

Sum of the work: 0.2604 hartree. Energy above the relaxed shape: 0.2539 hartree

CC(C)[C@@H]1N[C@H]1c1cccs1:

Positions:
C1 -1.277 5.604 1.842
C2 0.801 3.977 0.816
C3 1.287 4.379 -1.867
C4 -0.447 1.022 0.718
N5 -0.336 -0.169 3.449
C6 1.243 -1.155 1.378
C7 0.702 -3.475 0.097
C8 -1.077 -4.040 -1.512
C9 -1.232 -6.652 -2.289
C10 0.699 -8.068 -0.982
S11 2.347 -6.109 0.912
H12 -0.501 7.569 1.790
H13 -3.026 5.691 0.497
H14 -1.804 5.140 3.692
H15 2.204 3.905 2.059
H16 2.941 3.131 -2.642
H17 2.066 6.294 -2.020
H18 -0.222 4.287 -3.214
H19 -2.128 0.793 -0.318
H20 -1.774 -1.273 3.632
H21 3.204 -0.573 1.639
H22 -2.330 -2.787 -2.443
H23 -2.273 -7.653 -3.587
H24 1.158 -10.154 -1.220

Relaxed positions:
C1 -1.332 5.666 1.769
C2 0.617 3.808 0.752
C3 1.394 4.455 -1.944
C4 -0.408 1.158 0.869
N5 -0.330 -0.086 3.350
C6 1.276 -1.032 1.246
C7 0.709 -3.504 0.084
C8 -1.121 -4.137 -1.636
C9 -1.129 -6.755 -2.246
C10 0.701 -8.065 -0.986
S11 2.422 -6.131 0.950
H12 -0.582 7.584 1.795
H13 -3.018 5.665 0.580
H14 -1.888 5.157 3.684
H15 2.280 3.864 1.975
H16 2.825 3.149 -2.643
H17 2.154 6.366 -2.051
H18 -0.231 4.353 -3.208
H19 -2.084 0.836 -0.271
H20 -1.832 -1.268 3.514
H21 3.263 -0.645 1.557
H22 -2.399 -2.778 -2.462
H23 -2.419 -7.614 -3.571
H24 1.136 -10.047 -1.106

Forces:
C1 -0.0116 0.0435 -0.0532
C2 -0.1287 -0.0924 -0.0444
C3 0.0808 0.0173 -0.0339
C4 0.0588 0.0381 0.0767
N5 0.0300 0.0364 -0.0349
C6 -0.0005 0.0521 -0.0067
C7 0.0376 -0.0159 0.0376
C8 -0.0588 -0.0418 -0.0676
C9 0.0798 -0.0101 0.0670
C10 -0.0346 -0.0026 -0.0330
S11 0.0208 -0.0138 0.0148
H12 -0.0103 -0.0088 0.0061
H13 0.0301 -0.0066 0.0257
H14 -0.0089 -0.0079 0.0251
H15 0.0688 -0.0035 0.0434
H16 -0.0320 0.0176 0.0152
H17 -0.0005 0.0025 -0.0085
H18 -0.0153 -0.0058 0.0027
H19 -0.0166 -0.0035 -0.0114
H20 -0.0410 -0.0316 0.0052
H21 -0.0020 -0.0095 -0.0021
H22 -0.0079 0.0177 -0.0002
H23 -0.0316 -0.0067 -0.0295
H24 -0.0064 0.0353 0.0058

Work:
C1 0.0036
C2 0.0211
C3 0.0063
C4 0.0095
N5 0.0033
C6 0.0036
C7 0.0001
C8 0.0075
C9 0.0061
C10 0.0000
S11 0.0012
H12 0.0004
H13 0.0013
H14 0.0002
H15 0.0009
H16 0.0020
H17 0.0002
H18 -0.0001
H19 -0.0007
H20 0.0008
H21 0.0004
H22 0.0004
H23 0.0019
H24 0.0023

Sum of the work: 0.0722 hartree. Energy above the relaxed shape: 0.0752 hartree